Proton affinities of CS(=O)(=O)C(Cl)CO, calculated (isolated molecules, 298.15 K, machine-learned potential, ±0.5 kcal/mol):

{"ion_formed": "CS(=O)(=[OH+])C(Cl)CO", "atom": "O", "proton_affinity_kcal_per_mol": 195.6}